Conformers of N#CC(=N)CC=O (calculated, isolated molecules, atoms numbered as in the SMILES, hydrogens last, machine-learned potential, ±0.1 kcal/mol)

conformer  shape                                                             relative energy (kcal/mol)
1          C2-C3-C5-C6 68°; C3-C5-C6-O7 3°                                   0.00
2          C2-C3-C5-C6 -94°; C3-C5-C6-O7 133°                                1.00
3          C2-C3-C5-C6 180°; C3-C5-C6-O7 2°; hydrogen bond N4-H···O7 2.05 Å  1.09
4          C2-C3-C5-C6 60°; C3-C5-C6-O7 139°                                 1.17
5          C2-C3-C5-C6 71°; C3-C5-C6-O7 7°                                   2.32